## Calculated conformers (gas phase, atoms numbered as in the SMILES, hydrogens last, machine-learned potential, ±0.4 kJ/mol)

### O=C(C[C@@]12CC[C@H](C[C@@H]3NCCS3)N[C@@H]1OCN2)c1ccnnc1

{"conformer": "1", "shape": "O1-C2-C3-C4 -87°; C2-C3-C4-C5 63°; C6-C7-C8-C9 -168°; C7-C8-C9-N10 -52°; O1-C2-C19-C20 17°; C3 on C4 axial; N18 on C4 equatorial; C8 on C7 axial; O16 on C15 axial", "energy_above_the_lowest_kj_per_mol": 0.0}
{"conformer": "2", "shape": "O1-C2-C3-C4 -81°; C2-C3-C4-C5 71°; C6-C7-C8-C9 -174°; C7-C8-C9-N10 -53°; O1-C2-C19-C20 -158°; C3 on C4 equatorial; N18 on C4 axial; C8 on C7 equatorial; O16 on C15 equatorial", "energy_above_the_lowest_kj_per_mol": 0.6}
{"conformer": "3", "shape": "O1-C2-C3-C4 90°; C2-C3-C4-C5 78°; C6-C7-C8-C9 -168°; C7-C8-C9-N10 -51°; O1-C2-C19-C20 161°; C3 on C4 axial; N18 on C4 equatorial; C8 on C7 axial; O16 on C15 axial", "energy_above_the_lowest_kj_per_mol": 2.1}
{"conformer": "4", "shape": "O1-C2-C3-C4 76°; C2-C3-C4-C5 -69°; C6-C7-C8-C9 75°; C7-C8-C9-N10 -74°; O1-C2-C19-C20 -165°; C3 on C4 equatorial; N18 on C4 axial; C8 on C7 equatorial; O16 on C15 equatorial", "energy_above_the_lowest_kj_per_mol": 2.8}

### O=C(C[C@@]12CCC[C@@H]1CC2)[C@@H]1CCCN1

{"conformer": "1", "shape": "O1-C2-C3-C4 0°; C2-C3-C4-C5 67°; O1-C2-C11-C12 112°; hydrogen bond N15-H···O1 2.21 Å", "energy_above_the_lowest_kj_per_mol": 0.0}
{"conformer": "2", "shape": "O1-C2-C3-C4 -10°; C2-C3-C4-C5 -171°; O1-C2-C11-C12 98°; hydrogen bond N15-H···O1 2.14 Å", "energy_above_the_lowest_kj_per_mol": 0.5}
{"conformer": "3", "shape": "O1-C2-C3-C4 68°; C2-C3-C4-C5 176°; O1-C2-C11-C12 104°; hydrogen bond N15-H···O1 2.14 Å", "energy_above_the_lowest_kj_per_mol": 1.2}
{"conformer": "4", "shape": "O1-C2-C3-C4 107°; C2-C3-C4-C5 -48°; O1-C2-C11-C12 115°; hydrogen bond N15-H···O1 2.20 Å", "energy_above_the_lowest_kj_per_mol": 3.0}
{"conformer": "5", "shape": "O1-C2-C3-C4 12°; C2-C3-C4-C5 64°; O1-C2-C11-C12 -89°", "energy_above_the_lowest_kj_per_mol": 5.4}